Geometry of CP(C)[C@H]1C[C@H](OC(F)(F)F)[C@@H](C=O)[C@@H]1S, C9H14F3O2PS, computed (isolated molecules, Å, at the energy minimum):

Rotational constants (GHz): 0.588, 0.259, 0.255

30
C9H14F3O2PS
C 3.2164 -0.3359 0.9723
P 2.1402 -1.2021 -0.2380
C 1.9397 -2.7970 0.6479
C 0.5323 -0.3929 0.1778
C 0.5387 1.1070 -0.1528
C -0.9185 1.4340 -0.4057
O -1.5793 1.4325 0.8876
C -2.6074 2.2772 1.0089
F -3.5524 2.0801 0.0785
F -3.1543 2.0996 2.1986
F -2.2363 3.5571 0.9045
C -1.4155 0.2466 -1.2141
C -1.1068 0.4078 -2.6843
O -0.6111 1.3911 -3.1763
C -0.6512 -0.9789 -0.6391
S -1.6979 -2.1275 0.2969
H 4.1802 -0.8423 1.0116
H 2.7797 -0.3315 1.9726
H 3.3913 0.6901 0.6520
H 1.2087 -3.4228 0.1385
H 1.6159 -2.6528 1.6794
H 2.8954 -3.3208 0.6423
H 0.3237 -0.5263 1.2419
H 1.0896 1.3016 -1.0759
H 0.9616 1.7179 0.6412
H -1.0732 2.3900 -0.8989
H -2.4928 0.1034 -1.1257
H -1.3652 -0.4672 -3.3074
H -0.2783 -1.5980 -1.4613
H -2.0732 -1.2398 1.2267